Reaction enthalpies from bond strengths, calculated (gas phase, 298.15 K, bond dissociation enthalpies in kcal/mol, machine-learned potential, ±0.6 kcal/mol)

CCC1CCN(OC(C)=O)CC1 + BrBr → Br + CC(=O)ON1CCC(CCBr)CC1
Broken: H-C in CCC1CCN(OC(C)=O)CC1 100.7, Br-Br in BrBr 46.0
Formed: H-Br in Br 87.2, C-Br in CC(=O)ON1CCC(CCBr)CC1 70.2
ΔH = 146.7 - 157.4 = -10.7 kcal/mol

CCN1CCC(C(C)(C)C)CC1 + OO → O + CCN1CCC(C(C)(C)C)CC1O
Broken: H-C in CCN1CCC(C(C)(C)C)CC1 92.1, O-O in OO 50.1
Formed: H-O in O 118.6, C-O in CCN1CCC(C(C)(C)C)CC1O 92.0
ΔH = 142.2 - 210.6 = -68.4 kcal/mol